# Bond lengths and angles, calculated (isolated molecules, atoms numbered as in the SMILES, hydrogens last)

## C[C@@](CC=O)([C@H](N)Cl)[C@@H]1CCCN1

bond: length (Å)
- C1-C2: 1.533
- C2-C3: 1.544
- C3-C4: 1.509
- C4=O5: 1.209
- C2-C6: 1.536
- C6-N7: 1.415
- C6-Cl8: 1.865
- C2-C9: 1.546
- C9-C10: 1.544
- C10-C11: 1.529
- C11-C12: 1.518
- C12-N13: 1.464
- N13-C9: 1.475

angle: value (degrees)
- C1-C2-C3: 108.0
- C1-C2-C6: 105.4
- C1-C2-C9: 110.6
- C3-C2-C6: 112.7
- C3-C2-C9: 110.3
- C6-C2-C9: 109.8
- C2-C3-C4: 116.1
- C3-C4-O5: 122.8
- C2-C6-N7: 113.8
- C2-C6-Cl8: 111.0
- N7-C6-Cl8: 111.2
- C2-C9-C10: 114.9
- C2-C9-N13: 110.3
- C10-C9-N13: 104.7

## C[C@](CC=O)([C@@H]1CCCN1)[C@@H](N)Cl

bond: length (Å)
- C1-C2: 1.528
- C2-C3: 1.540
- C3-C4: 1.508
- C4=O5: 1.212
- C2-C6: 1.542
- C6-C7: 1.534
- C7-C8: 1.526
- C8-C9: 1.524
- C9-N10: 1.473
- C2-C11: 1.536
- C11-N12: 1.415
- C11-Cl13: 1.858
- N10-C6: 1.477

angle: value (degrees)
- C1-C2-C3: 110.4
- C1-C2-C6: 108.8
- C1-C2-C11: 110.8
- C3-C2-C6: 110.0
- C3-C2-C11: 106.2
- C6-C2-C11: 110.6
- C2-C3-C4: 115.9
- C3-C4-O5: 122.6
- C2-C6-C7: 116.0
- C2-C6-N10: 109.7
- C7-C6-N10: 105.0
- C6-C7-C8: 103.1
- C7-C8-C9: 101.5
- C8-C9-N10: 105.2

## C[C@@](CCB(O)O)(c1cncc(O)c1)[C@@H](B(O)O)C(F)F

bond: length (Å)
- C1-C2: 1.531
- C2-C3: 1.544
- C3-C4: 1.527
- C4-B5: 1.584
- B5-O6: 1.362
- B5-O7: 1.364
- C2-C8: 1.526
- C8:C9: 1.391
- C9:N10: 1.340
- N10:C11: 1.325
- C11:C12: 1.396
- C12-O13: 1.360
- C12:C14: 1.383
- C2-C15: 1.566
- C15-B16: 1.598
- B16-O17: 1.361
- B16-O18: 1.360
- C15-C19: 1.510
- C19-F20: 1.366
- C19-F21: 1.366
- C14:C8: 1.400

angle: value (degrees)
- C1-C2-C3: 108.9
- C1-C2-C8: 111.7
- C1-C2-C15: 110.4
- C3-C2-C8: 109.5
- C3-C2-C15: 110.6
- C8-C2-C15: 105.8
- C2-C3-C4: 115.2
- C3-C4-B5: 114.7
- C4-B5-O6: 123.5
- C4-B5-O7: 121.9
- O6-B5-O7: 114.5
- C2-C8-C9: 122.8
- C2-C8-C14: 120.2
- C9-C8-C14: 116.9

## C[C@@](CCBr)(CNN)NCc1nnon1

bond: length (Å)
- C1-C2: 1.529
- C2-C3: 1.540
- C3-C4: 1.514
- C4-Br5: 1.960
- C2-C6: 1.533
- C6-N7: 1.450
- N7-N8: 1.431
- C2-N9: 1.479
- N9-C10: 1.452
- C10-C11: 1.491
- C11:N12: 1.385
- N12:N13: 1.254
- N13:O14: 1.391
- O14:N15: 1.357
- N15:C11: 1.298

angle: value (degrees)
- C1-C2-C3: 111.3
- C1-C2-C6: 108.1
- C1-C2-N9: 113.7
- C3-C2-C6: 107.9
- C3-C2-N9: 107.0
- C6-C2-N9: 108.7
- C2-C3-C4: 118.1
- C3-C4-Br5: 114.6
- C2-C6-N7: 110.9
- C6-N7-N8: 109.2
- C2-N9-C10: 118.4
- N9-C10-C11: 111.9
- C10-C11-N12: 124.1
- C10-C11-N15: 124.8

## C[C@@H](CCC(=O)[C@@H]1CCCNCC1)C(=O)c1ncncc1C(N)=O

bond: length (Å)
- C1-C2: 1.535
- C2-C3: 1.522
- C3-C4: 1.520
- C4-C5: 1.517
- C5=O6: 1.213
- C5-C7: 1.515
- C7-C8: 1.530
- C8-C9: 1.529
- C9-C10: 1.528
- C10-N11: 1.461
- N11-C12: 1.458
- C12-C13: 1.520
- C2-C14: 1.507
- C14=O15: 1.216
- C14-C16: 1.513
- C16:N17: 1.340
- N17:C18: 1.328
- C18:N19: 1.333
- N19:C20: 1.329
- C20:C21: 1.398
- C21-C22: 1.507
- C22-N23: 1.347
- C22=O24: 1.219
- C13-C7: 1.540
- C21:C16: 1.395

angle: value (degrees)
- C1-C2-C3: 111.7
- C1-C2-C14: 106.7
- C3-C2-C14: 111.9
- C2-C3-C4: 112.6
- C3-C4-C5: 113.4
- C4-C5-O6: 121.6
- C4-C5-C7: 116.4
- O6-C5-C7: 121.9
- C5-C7-C8: 111.5
- C5-C7-C13: 106.2
- C8-C7-C13: 111.8
- C7-C8-C9: 114.5
- C8-C9-C10: 115.0
- C9-C10-N11: 113.2